Calculated conformers (isolated molecules, atoms numbered as in the SMILES, hydrogens last, ±0.4 kJ/mol)

**C[C@@H](CCO)[C@@]1(F)OC[C@@]2(C(N)=O)CCS[C@H]21**

conformer: shape | relative energy (kJ/mol)
- 1: C1-C2-C3-C4 -55°; C2-C3-C4-O5 -56°; C3-C4-O5-H26 -177°; C1-C2-C6-F7 -60°; C9-C10-C11-N12 -63° | 0.0
- 2: C1-C2-C3-C4 59°; C2-C3-C4-O5 76°; C3-C4-O5-H26 -74°; C1-C2-C6-F7 -55°; C9-C10-C11-N12 -58° | 2.3
- 3: C1-C2-C3-C4 177°; C2-C3-C4-O5 49°; C3-C4-O5-H26 -77°; C1-C2-C6-F7 67°; C9-C10-C11-N12 -66°; hydrogen bond O5-H···O8 2.10 Å | 6.3
- 4: C1-C2-C3-C4 -63°; C2-C3-C4-O5 -173°; C3-C4-O5-H26 -65°; C1-C2-C6-F7 -61°; C9-C10-C11-N12 -162° | 10.9
- 5: C1-C2-C3-C4 64°; C2-C3-C4-O5 -178°; C3-C4-O5-H26 63°; C1-C2-C6-F7 -57°; C9-C10-C11-N12 -162° | 14.2

**C[C@@H](CCO)[C@@]1(F)OC[C@]2(C(N)=O)CCS[C@@H]21**

- 1: C1-C2-C3-C4 -167°; C2-C3-C4-O5 -71°; C3-C4-O5-H26 68°; C1-C2-C6-F7 49°; C9-C10-C11-N12 63°; hydrogen bond O5-H···O8 1.81 Å; hydrogen bond N12-H···O5 2.02 Å | 0.0
- 2: C1-C2-C3-C4 178°; C2-C3-C4-O5 51°; C3-C4-O5-H26 -78°; C1-C2-C6-F7 52°; C9-C10-C11-N12 168°; hydrogen bond O5-H···O8 2.08 Å | 4.0
- 3: C1-C2-C3-C4 72°; C2-C3-C4-O5 78°; C3-C4-O5-H26 0°; C1-C2-C6-F7 78°; C9-C10-C11-N12 66°; hydrogen bond O5-H···O8 1.95 Å; hydrogen bond N12-H···O5 1.92 Å | 5.3
- 4: C1-C2-C3-C4 -61°; C2-C3-C4-O5 -57°; C3-C4-O5-H26 -176°; C1-C2-C6-F7 -61°; C9-C10-C11-N12 46°; hydrogen bond N12-H···O8 2.21 Å | 6.5
- 5: C1-C2-C3-C4 -58°; C2-C3-C4-O5 -60°; C3-C4-O5-H26 73°; C1-C2-C6-F7 -60°; C9-C10-C11-N12 166° | 11.3

**C[C@@H](CCO)[C@@]1(F)OC[C@]2(C(N)=O)CCS[C@H]21**

- 1: C1-C2-C3-C4 -82°; C2-C3-C4-O5 -63°; C3-C4-O5-H26 -179°; C1-C2-C6-F7 -68°; C9-C10-C11-N12 136° | 0.0
- 2: C1-C2-C3-C4 -71°; C2-C3-C4-O5 -60°; C3-C4-O5-H26 81°; C1-C2-C6-F7 -67°; C9-C10-C11-N12 135° | 5.8
- 3: C1-C2-C3-C4 66°; C2-C3-C4-O5 79°; C3-C4-O5-H26 -80°; C1-C2-C6-F7 -58°; C9-C10-C11-N12 137° | 8.7
- 4: C1-C2-C3-C4 -68°; C2-C3-C4-O5 -174°; C3-C4-O5-H26 -174°; C1-C2-C6-F7 -69°; C9-C10-C11-N12 135° | 10.2
- 5: C1-C2-C3-C4 59°; C2-C3-C4-O5 87°; C3-C4-O5-H26 -70°; C1-C2-C6-F7 -67°; C9-C10-C11-N12 34°; hydrogen bond N12-H···O8 2.04 Å | 13.0

**C[C@@H](CCO)[C@]1(F)OC[C@@]2(C(N)=O)CCS[C@@H]21**

- 1: C1-C2-C3-C4 -84°; C2-C3-C4-O5 -67°; C3-C4-O5-H26 177°; C1-C2-C6-F7 -53°; C9-C10-C11-N12 -30°; hydrogen bond N12-H···O8 2.09 Å | 0.0
- 2: C1-C2-C3-C4 -58°; C2-C3-C4-O5 -57°; C3-C4-O5-H26 -72°; C1-C2-C6-F7 -52°; C9-C10-C11-N12 -32°; hydrogen bond N12-H···O8 2.03 Å | 7.2
- 3: C1-C2-C3-C4 -167°; C2-C3-C4-O5 -93°; C3-C4-O5-H26 63°; C1-C2-C6-F7 -58°; C9-C10-C11-N12 -135°; hydrogen bond O5-H···O8 1.90 Å | 7.2
- 4: C1-C2-C3-C4 71°; C2-C3-C4-O5 90°; C3-C4-O5-H26 -52°; C1-C2-C6-F7 -48°; C9-C10-C11-N12 -33°; hydrogen bond O5-H···O8 2.07 Å; hydrogen bond N12-H···O8 2.04 Å | 7.5
- 5: C1-C2-C3-C4 -58°; C2-C3-C4-O5 -170°; C3-C4-O5-H26 -173°; C1-C2-C6-F7 -49°; C9-C10-C11-N12 -32°; hydrogen bond N12-H···O8 2.03 Å | 8.8